# Enthalpies of isomers (computed, isolated molecules, 298.15 K)

## C16H22N6O (±1.4 kJ/mol)

isomer: enthalpy above the lowest of these (kJ/mol)
N#CCO[C@]1(/N=N/[C@@H]2CC[C@@H]3CCNC[C@@H]32)CCc2[nH]cnc21: 0
N#CCO[C@]1(/N=N/[C@H]2CC[C@@H]3CCNC[C@@H]32)CCc2[nH]cnc21: 0
N#CCO[C@]1(/N=N/[C@H]2CC[C@H]3CCNC[C@H]32)CCc2[nH]cnc21: 2

## C11H17N3O3S (±3 kJ/mol)

NCCc1nsc(OC(=O)OC2CCCCC2)n1: 0
O=S(=O)(Nc1cnno1)[C@H]1CCC[C@H]2CCC[C@@H]21: 219
O[C@H](c1nnno1)[C@@]12CCCSC[C@H]1CCOC2: 305
ON[C@H]1C[C@@H]2CCC[C@]2(NO)[C@@H]1Oc1cnsc1: 396

## C13H13NO2 (±1.1 kJ/mol)

CC#C[C@H]1CC[C@@H]1c1ccc([N+](=O)[O-])cc1: 0
CC#C[C@H]1CC[C@H]1c1ccc([N+](=O)[O-])cc1: 5

## C8H9N3O4 (±3 kJ/mol)

NCC(=O)Nc1cccc(O)c1[N+](=O)[O-]: 0
CCOc1ccnc([N+](=O)[O-])c1/C=N/O: 262